Computed geometry (gas phase, Å, at the energy minimum)

CCC(=N)OCC(F)(F)F, C5H8F3NO

18
CCC(=N)OCC(F)(F)F C5H8F3NO
C 1.864 -0.485 1.557
C 1.191 -1.441 0.575
C -0.179 -0.971 0.186
N -1.305 -1.511 0.401
O -0.109 0.210 -0.471
C -1.356 0.752 -0.854
C -1.068 2.059 -1.545
F -2.221 2.616 -1.932
F -0.310 1.899 -2.630
F -0.447 2.926 -0.744
H 1.270 -0.382 2.464
H 2.847 -0.859 1.836
H 1.984 0.500 1.113
H 1.791 -1.521 -0.332
H 1.101 -2.437 1.005
H -1.184 -2.384 0.901
H -1.990 0.935 0.011
H -1.881 0.092 -1.542

Rotational constants (GHz): 2.497, 0.689, 0.616

CS[C@@H]1CC[C@@H]1C[C@@H](N)O, C7H15NOS

25
CS[C@@H]1CC[C@@H]1C[C@@H](N)O C7H15NOS
C 0.736 3.168 -0.279
S 0.101 1.584 -0.850
C 0.745 0.557 0.489
C 2.261 0.276 0.355
C 1.913 -1.032 -0.386
C 0.501 -0.957 0.234
C -0.688 -1.442 -0.568
C -1.981 -1.521 0.229
N -2.242 -0.274 0.897
O -3.050 -1.981 -0.598
H 0.450 3.917 -1.013
H 0.306 3.428 0.686
H 1.822 3.143 -0.204
H 0.377 0.953 1.433
H 2.861 1.015 -0.171
H 2.703 0.079 1.332
H 2.510 -1.916 -0.171
H 1.873 -0.875 -1.463
H 0.508 -1.449 1.210
H -0.479 -2.438 -0.961
H -0.847 -0.793 -1.436
H -1.898 -2.297 0.990
H -2.186 0.509 0.257
H -3.159 -0.289 1.319
H -3.135 -1.365 -1.331

Rotational constants (GHz): 1.663, 0.747, 0.592

CS[C@@H]1CC[C@H]1C[C@@H](N)O, C7H15NOS

25
CS[C@@H]1CC[C@H]1C[C@@H](N)O C7H15NOS
C 2.638 -1.794 1.170
S 1.577 -0.362 1.434
C 1.008 -0.080 -0.245
C 1.895 0.701 -1.238
C 0.620 1.431 -1.714
C -0.077 1.015 -0.397
C -1.543 0.642 -0.452
C -2.118 0.100 0.848
N -3.545 -0.002 0.732
O -1.573 -1.180 1.166
H 3.463 -1.539 0.508
H 3.036 -2.084 2.138
H 2.068 -2.622 0.754
H 0.658 -1.024 -0.667
H 2.458 0.125 -1.969
H 2.567 1.371 -0.704
H 0.695 2.494 -1.928
H 0.162 0.926 -2.564
H 0.090 1.786 0.362
H -1.700 -0.113 -1.229
H -2.118 1.527 -0.732
H -1.899 0.794 1.666
H -3.772 -0.643 -0.019
H -3.920 -0.408 1.580
H -0.671 -1.062 1.497

Rotational constants (GHz): 1.514, 0.785, 0.560

CS[C@@H]1CC[C@H]1C[C@H](N)O, C7H15NOS

25
CS[C@@H]1CC[C@H]1C[C@H](N)O C7H15NOS
C 1.523 0.987 2.738
S 0.992 1.340 1.053
C 0.756 -0.332 0.444
C 1.961 -1.160 -0.049
C 1.062 -1.665 -1.199
C 0.135 -0.448 -0.969
C -1.359 -0.654 -1.122
C -2.242 0.528 -0.732
N -1.898 1.698 -1.502
O -2.258 0.736 0.677
H 2.456 0.428 2.732
H 0.756 0.428 3.270
H 1.682 1.940 3.235
H 0.153 -0.889 1.164
H 2.380 -1.895 0.635
H 2.751 -0.506 -0.413
H 0.552 -2.590 -0.932
H 1.512 -1.775 -2.183
H 0.484 0.384 -1.587
H -1.570 -0.902 -2.164
H -1.662 -1.507 -0.511
H -3.274 0.273 -0.972
H -0.962 2.012 -1.281
H -2.525 2.455 -1.263
H -1.405 1.115 0.931

Rotational constants (GHz): 1.366, 0.911, 0.640

N[C@@H](C(=O)NCC(F)F)c1ccc(Cl)cc1, C10H11ClF2N2O

27
N[C@@H](C(=O)NCC(F)F)c1ccc(Cl)cc1 C10H11ClF2N2O
N 1.617 -0.180 1.477
C 0.358 -0.742 0.996
C -0.717 0.343 0.900
O -1.904 0.066 0.929
N -0.245 1.597 0.740
C -1.144 2.713 0.604
C -1.688 3.149 1.943
F -0.665 3.565 2.740
F -2.512 4.211 1.762
C 0.520 -1.360 -0.375
C 1.559 -0.990 -1.226
C 1.677 -1.559 -2.490
C 0.740 -2.494 -2.902
Cl 0.886 -3.213 -4.469
C -0.314 -2.864 -2.076
C -0.417 -2.295 -0.815
H 1.547 0.027 2.465
H 2.359 -0.858 1.370
H -0.064 -1.501 1.659
H 0.750 1.727 0.813
H -1.982 2.428 -0.028
H -0.620 3.555 0.157
H -2.232 2.366 2.466
H 2.281 -0.252 -0.906
H 2.486 -1.281 -3.149
H -1.037 -3.589 -2.418
H -1.238 -2.569 -0.167

Rotational constants (GHz): 1.156, 0.170, 0.165

C#C/C=C/C=C/P(C)C, C8H11P

20
C#C/C=C/C=C/P(C)C C8H11P
C 1.266 -1.089 -5.230
C 1.332 -1.074 -4.024
C 1.439 -1.064 -2.607
C 0.542 -0.466 -1.800
C 0.669 -0.457 -0.358
C -0.209 0.138 0.467
P 0.001 0.135 2.267
C -0.206 1.936 2.579
C -1.686 -0.415 2.753
H 1.198 -1.098 -6.289
H 2.296 -1.567 -2.174
H -0.315 0.036 -2.234
H 1.532 -0.963 0.064
H -1.073 0.645 0.037
H -0.276 2.107 3.653
H -1.102 2.332 2.099
H 0.665 2.472 2.206
H -1.809 -1.470 2.514
H -1.802 -0.295 3.830
H -2.463 0.159 2.248

Rotational constants (GHz): 5.011, 0.405, 0.396